Calculated positions (Å), relaxed molecules. Atoms in the order of the SMILES, hydrogens last

atom x y z
C1 -2.836 1.489 0.981
C2 -1.879 0.343 1.086
O3 -2.153 -0.780 1.420
O4 -0.619 0.728 0.771
C5 0.375 -0.298 0.891
C6 1.719 0.389 0.759
C7 2.041 0.380 -0.724
O8 2.904 0.983 -1.289
N9 1.120 -0.530 -1.286
N10 1.223 -1.049 -2.574
O11 1.852 -0.412 -3.385
O12 0.637 -2.106 -2.748
C13 0.311 -1.245 -0.305
H14 -2.713 2.129 1.853
H15 -3.851 1.107 0.957
H16 -2.625 2.082 0.096
H17 0.231 -0.830 1.827
H18 1.723 1.403 1.146
H19 2.500 -0.180 1.264
H20 -0.701 -1.389 -0.666
H21 0.743 -2.218 -0.071

SMILES: CC(=O)O[C@@H]1CC(=O)N([N+](=O)[O-])C1


atom x y z
C1 1.839 1.928 -2.370
C2 1.352 1.636 -1.310
C3 0.764 1.248 -0.037
C4 1.705 1.476 1.150
O5 2.378 2.441 1.378
N6 1.605 0.354 1.957
C7 0.819 -0.663 1.456
O8 0.564 -1.695 2.014
C9 0.367 -0.230 0.059
C10 -1.120 -0.461 -0.092
O11 -1.958 0.340 0.236
O12 -1.372 -1.660 -0.606
C13 -2.767 -1.986 -0.702
H14 2.271 2.200 -3.301
H15 -0.125 1.854 0.164
H16 2.064 0.289 2.851
H17 0.907 -0.844 -0.661
H18 -3.269 -1.284 -1.361
H19 -2.800 -2.989 -1.108
H20 -3.225 -1.951 0.282

SMILES: C#C[C@@H]1C(=O)NC(=O)[C@H]1C(=O)OC


atom x y z
C1 -1.873 0.294 1.382
C2 -1.790 1.181 0.394
C3 -0.778 1.149 -0.705
O4 0.153 0.072 -0.507
C5 1.325 0.403 0.062
O6 1.634 1.513 0.405
C7 2.222 -0.801 0.179
C8 3.074 -0.714 1.418
F9 3.986 -1.719 1.406
F10 2.292 -0.897 2.514
S11 -1.523 0.990 -2.336
C12 -2.434 -0.549 -2.123
H13 -1.185 -0.535 1.460
H14 -2.636 0.389 2.140
H15 -2.490 2.004 0.327
H16 -0.228 2.089 -0.737
H17 1.645 -1.721 0.197
H18 2.875 -0.820 -0.695
H19 3.593 0.233 1.527
H20 -1.755 -1.367 -1.899
H21 -3.180 -0.456 -1.339
H22 -2.928 -0.741 -3.071

SMILES: C=C[C@@H](OC(=O)CC(F)F)SC


atom x y z
C1 -0.117 3.082 -0.683
C2 -0.056 1.878 -0.628
C3 0.020 0.453 -0.576
C4 -0.037 -0.229 0.596
C5 -0.177 0.392 1.892
C6 -0.226 -0.335 3.019
C7 0.166 -0.235 -1.878
O8 0.219 0.358 -2.933
C9 0.257 -1.764 -1.938
F10 1.326 -2.210 -1.232
F11 -0.850 -2.336 -1.406
H12 -0.172 4.140 -0.737
H13 0.024 -1.308 0.579
H14 -0.240 1.471 1.927
H15 -0.164 -1.414 2.988
H16 -0.330 0.135 3.985
H17 0.359 -2.077 -2.974

SMILES: C#C/C(=C\C=C)C(=O)C(F)F